Calculated bond strengths of N#CCCOC=C[N+](=O)[O-] (gas phase, 298.15 K, machine-learned potential, ±0.5 kcal/mol)

bond	radicals formed	bond dissociation enthalpy (kcal/mol)
C-C	[C]#N + [CH2]COC=C[N+](=O)[O-]	119.1
C-H	N#CCCOC=[C][N+](=O)[O-] + hydrogen atom ([H])	117.5
C-H	N#CCCO[C]=C[N+](=O)[O-] + hydrogen atom ([H])	111.5
C-O	N#CCC[O] + [CH]=C[N+](=O)[O-]	103.0
C-H	N#CC[CH]OC=C[N+](=O)[O-] + hydrogen atom ([H])	99.2
C-H	N#C[CH]COC=C[N+](=O)[O-] + hydrogen atom ([H])	94.7
C-C	[CH2]C#N + [CH2]OC=C[N+](=O)[O-]	81.4
C-N	[CH]=COCCC#N + O=[N+][O-]	71.6
C-O	[CH2]CC#N + [O]C=C[N+](=O)[O-]	69.4